Geometry (calculated, isolated molecules, Å, at the energy minimum)

OCC[C@H]1NCCC[C@H]2CCCC[C@@H]21, C12H23NO:

37
C12H23NO
H -0.859 3.510 -1.716
C 2.137 -0.978 1.097
H -1.370 1.100 -1.913
H 2.025 -2.978 0.301
H 1.669 2.697 1.653
C 0.479 1.021 1.004
H 2.621 -0.515 0.232
H 0.798 0.315 -0.993
C -1.880 -1.255 -1.037
N 0.320 -2.037 -0.363
H 0.591 2.561 -1.987
H -1.579 -1.235 -2.089
H -0.871 -3.484 -0.831
C 1.288 0.036 1.861
C -0.058 0.442 -0.316
H 0.771 -1.861 -1.255
H -2.790 -2.638 0.330
H 1.928 0.623 2.523
H -3.487 -2.659 -1.288
H 0.848 -2.622 1.550
C -2.548 -2.591 -0.741
H -0.397 1.319 1.594
H 2.146 2.035 0.098
O -1.769 -3.705 -1.126
H -2.623 -0.468 -0.898
H -1.016 -1.081 0.895
H -1.816 1.700 -0.324
C -0.964 1.485 -0.977
C 1.341 -2.209 0.665
C -0.674 -0.971 -0.141
H 1.032 4.221 -0.227
H 0.616 -0.522 2.518
H -0.362 3.669 0.686
C -0.197 2.774 -1.258
C 1.279 2.292 0.717
C 0.431 3.340 0.008
H 2.941 -1.329 1.748

Rotational constants (GHz): 1.021, 0.483, 0.357

OCC[C@H]1NCCC[C@@H]2CCCC[C@H]21, C12H23NO:

37
C12H23NO
H 1.071 2.500 -0.887
C 2.021 1.434 0.773
H 0.736 0.618 2.299
H 2.658 1.059 -0.031
H -3.601 1.580 -0.727
H -1.255 1.246 -1.288
H 2.244 -0.224 2.112
C 0.085 -0.227 -0.577
H -1.008 -0.896 -2.314
H 0.024 -1.347 1.254
H 2.278 -2.288 1.107
H 2.072 -3.594 -1.007
N -0.440 2.037 0.446
H 0.144 -3.094 -2.530
H 1.313 -1.783 -2.520
C -2.221 0.394 0.406
C 0.776 -0.814 0.659
H -4.257 0.966 0.790
H 2.634 -1.306 -0.303
H -2.000 0.173 1.455
H 2.677 1.997 1.439
C 1.830 -1.837 0.219
O -3.115 2.611 1.003
C 0.949 2.399 0.192
H 1.099 3.393 0.612
H -0.554 1.858 1.436
C -3.367 1.394 0.329
H 0.550 -3.524 -0.137
H -2.565 -0.533 -0.052
C 1.273 -2.921 -0.694
C 0.579 -2.312 -1.906
C 1.439 0.253 1.547
H -1.253 -1.895 -0.890
H -2.235 2.897 0.717
C -0.500 -1.337 -1.453
C -0.954 0.875 -0.299
H 0.871 0.245 -1.180

Rotational constants (GHz): 1.011, 0.496, 0.383

OCC[C@H]1NCCC[C@@H]2CCCC[C@@H]21, C12H23NO:

37
C12H23NO
H -2.229 -0.327 0.426
H 2.137 2.495 2.801
H -0.348 0.439 -3.680
H 0.660 -0.416 1.369
O 2.636 1.083 1.450
H 0.915 -2.756 0.559
H 1.341 -0.871 -0.836
C -0.504 -0.738 -1.882
H -0.843 2.092 -1.997
H 1.193 0.037 -2.935
H -2.549 -2.285 1.885
C 0.380 2.066 1.633
C 0.188 1.715 -2.070
H 2.230 3.084 1.154
C -1.456 -0.569 1.163
C 1.893 2.243 1.771
H -1.076 1.644 0.112
H -0.588 -1.643 -2.489
H -0.005 1.510 2.490
H -1.954 -2.750 -0.477
N 0.833 1.738 -0.755
C -0.084 -0.192 0.599
C 0.166 0.344 -2.721
H 0.739 2.400 -2.716
C -1.205 -2.908 0.305
C 0.289 -1.064 -0.609
H 0.437 -3.160 -1.082
H 2.470 0.923 0.513
C -0.047 1.334 0.351
H -1.670 0.044 2.042
H -1.240 -3.966 0.566
H -0.848 -2.272 2.325
C 0.177 -2.542 -0.220
C -1.550 -2.048 1.515
H -0.075 3.060 1.669
H -1.528 -0.437 -1.643
H 1.116 2.694 -0.584

Rotational constants (GHz): 0.882, 0.577, 0.437

OCC[C@H]1NCCCCC[C@H]1OCc1ccncc1, C15H24N2O2:

43
C15H24N2O2
C -1.090 1.924 1.394
H -2.748 0.253 -0.117
N -0.428 -3.480 3.235
C -1.174 0.529 -1.545
H 1.615 -2.653 0.682
O 3.430 2.685 -1.373
H -2.655 -3.010 0.754
H 1.827 0.239 0.184
C -0.525 -2.793 0.511
O 0.329 -1.393 -1.281
H 2.713 2.801 -0.732
C -2.036 2.242 0.228
C 0.682 -3.212 2.537
H -2.990 2.578 0.636
H 1.500 1.333 -2.640
H -1.566 -0.219 -2.236
H -1.594 -2.173 -1.235
H 3.935 0.729 -0.911
C -0.064 -0.138 -0.722
C 2.023 0.739 -1.884
C 0.687 -2.869 1.192
H 0.432 2.572 -0.870
N 0.964 2.083 -0.159
H 0.474 3.382 1.344
C -1.683 -3.066 1.228
H -1.412 2.477 2.279
H -1.649 3.089 -0.348
C 1.211 0.709 -0.591
H -2.475 -3.619 3.150
H 2.105 -0.278 -2.268
H 1.014 1.811 1.890
H -1.180 0.870 1.661
C 0.379 2.311 1.157
C -1.583 -3.405 2.574
H 3.995 1.194 -2.610
H -0.761 1.320 -2.176
C -2.336 1.073 -0.714
H -3.128 1.383 -1.398
C 3.422 1.307 -1.690
C -0.567 -2.431 -0.953
H -0.264 -3.288 -1.555
H 1.612 -3.275 3.087
H -0.440 -0.333 0.284

Rotational constants (GHz): 0.510, 0.243, 0.214